Distorted molecules, calculated positions (Å) and forces (kcal/mol/Å, ±0.2). Atoms in the order of the SMILES, hydrogens last

## NCC[C@@H](CC=O)c1ccc([N+](=O)[O-])cc1

Energy above the relaxed shape: 253.8 kcal/mol

30
positions, forces
N 1.654 1.240 2.417 -62.7 175.7 -68.9
C 0.507 0.430 2.573 -135.0 340.3 156.5
C 0.642 -0.648 1.953 -12.8 -341.1 -167.5
C 0.981 -0.830 0.375 91.5 19.2 77.3
C 1.229 -2.295 -0.053 -52.7 57.4 -16.9
C 2.059 -2.199 -1.315 -86.1 -81.2 -95.9
O 2.344 -1.243 -1.991 16.8 1.8 27.4
C -0.030 -0.076 -0.284 -41.4 26.0 -53.5
C -1.312 -0.649 -0.275 81.2 289.0 -232.0
C -2.397 0.080 -1.366 145.8 -127.9 174.1
C -1.956 1.193 -1.774 58.9 54.1 -71.3
N -2.922 1.813 -2.563 -78.2 36.8 -31.4
O -4.122 1.335 -2.480 62.4 47.4 -22.0
O -2.544 2.772 -3.241 -30.0 -12.9 1.7
C -0.576 1.642 -1.890 -73.0 97.1 -16.7
C 0.308 1.253 -1.026 56.8 -105.5 42.4
H 1.512 2.541 2.764 -2.5 -113.3 -33.5
H 2.345 1.127 3.004 101.4 -40.0 90.9
H -0.468 1.139 1.981 58.0 -43.5 35.3
H 0.095 0.517 3.705 17.7 -26.7 -55.0
H -0.141 -1.440 2.149 -14.9 30.4 -9.5
H 1.307 -1.351 2.281 72.5 -24.2 41.2
H 2.091 -0.425 0.283 -57.6 0.7 0.3
H 0.270 -2.933 -0.011 38.8 16.7 -21.0
H 1.942 -2.727 0.529 39.1 -32.7 62.7
H 1.921 -3.292 -1.940 30.8 46.8 35.7
H -1.677 -1.332 0.173 -90.5 -208.6 134.6
H -3.287 -0.208 -1.063 -99.8 -27.1 -0.6
H -0.417 2.676 -2.316 -7.4 -37.7 -4.7
H 1.354 1.651 -1.145 -27.2 -17.1 20.5

Bond to hydrogen, length, relaxed length, force on H away from its neighbour:
N1–H17 1.354 1.011 -117.2
N1–H18 0.914 1.013 140.0
C2–H19 1.343 1.091 -80.6
C2–H20 1.208 1.096 -59.5
C3–H21 1.131 1.093 -12.6
C3–H22 1.022 1.095 77.1
C4–H23 1.185 1.089 -53.7
C5–H24 1.153 1.094 -42.3
C5–H25 1.017 1.097 77.2
C6–H26 1.267 1.105 -61.4
C9–H27 0.895 1.083 263.6
C10–H28 0.983 1.079 98.1
C15–H29 1.130 1.078 -33.8
C16–H30 1.125 1.081 -33.5

## C=CC[C@@H](O)CC(=O)O

Energy above the relaxed shape: 25.5 kcal/mol

19
positions, forces
C 0.257 0.299 -3.449 -14.8 7.3 57.8
C -0.410 0.587 -2.308 -3.7 -76.1 12.1
C -0.458 -0.420 -1.116 -14.8 27.8 -6.7
C -0.091 0.256 0.166 98.0 9.7 -11.0
O -0.963 1.272 0.381 -33.2 34.5 42.2
C 0.065 -0.737 1.358 -62.8 -8.3 -59.2
C 0.415 -0.065 2.585 35.3 -71.2 39.2
O 0.515 1.091 2.775 -4.7 48.9 16.3
O 0.787 -1.051 3.527 -4.5 72.1 50.4
H 0.907 -0.551 -3.493 4.3 -5.4 -3.6
H 0.226 1.000 -4.215 1.3 18.9 -34.3
H -1.170 1.306 -2.165 -4.3 29.6 -9.2
H 0.210 -1.214 -1.242 27.8 -28.4 -12.8
H -1.427 -0.892 -0.914 -6.4 7.3 -14.7
H 0.969 0.771 -0.067 -37.1 -28.8 17.9
H -0.736 1.680 1.251 -4.9 -7.6 -24.9
H 0.782 -1.525 1.122 -4.6 1.1 3.1
H -0.993 -1.188 1.462 37.5 7.2 2.9
H 0.943 -0.518 4.427 -8.5 -38.5 -65.3

Bond to hydrogen, length, relaxed length, force on H away from its neighbour:
C1–H10 1.071 1.083 7.0
C1–H11 1.039 1.080 38.0
C2–H12 1.056 1.083 22.0
C3–H13 1.045 1.092 40.9
C3–H14 1.097 1.093 -0.2
C4–H15 1.201 1.095 -48.6
O5–H16 0.987 0.963 -26.2
C6–H17 1.091 1.091 -4.5
C6–H18 1.155 1.092 -36.9
O9–H19 1.058 0.966 -76.2

## O=[N+]([O-])CSCOc1ccccc1

Energy above the relaxed shape: 7.4 kcal/mol

22
positions, forces
O 1.004 4.550 2.259 6.4 -18.7 -24.0
N 1.258 3.639 1.452 3.0 28.4 25.6
O 1.960 3.728 0.464 3.7 7.5 -8.3
C 0.688 2.320 1.734 -0.6 -12.5 49.2
S -0.770 2.031 0.773 -7.2 -6.4 -5.7
C 0.047 1.490 -0.771 19.7 16.4 15.1
O 0.756 0.298 -0.624 10.1 2.9 -1.1
C 0.062 -0.882 -0.632 -14.7 9.8 -1.2
C -1.328 -0.950 -0.669 37.2 -93.5 -4.8
C -1.925 -2.258 -0.724 3.3 53.5 2.7
C -1.160 -3.380 -0.696 7.3 -6.9 4.6
C 0.217 -3.257 -0.613 23.1 -17.8 -3.6
C 0.841 -2.035 -0.609 1.4 8.0 5.4
H 0.430 2.361 2.838 1.1 -4.5 -33.3
H 1.481 1.575 1.587 -8.5 4.7 -5.5
H 0.767 2.297 -1.017 -7.6 -17.5 -0.2
H -0.702 1.411 -1.526 -14.5 1.3 -11.4
H -1.920 -0.136 -0.711 -41.3 57.9 -0.1
H -2.995 -2.308 -0.766 -7.5 -2.2 -0.8
H -1.608 -4.345 -0.696 -6.1 -12.5 -1.6
H 0.855 -4.141 -0.585 -7.2 3.4 0.2
H 1.916 -1.932 -0.553 -1.0 -1.3 -1.1

Bond to hydrogen, length, relaxed length, force on H away from its neighbour:
C4–H14 1.134 1.083 -32.8
C4–H15 1.098 1.086 -8.6
C6–H16 1.109 1.084 -17.6
C6–H17 1.066 1.090 18.2
C9–H18 1.007 1.078 71.1
C10–H19 1.072 1.080 7.6
C11–H20 1.064 1.079 13.9
C12–H21 1.091 1.082 -7.0
C13–H22 1.081 1.081 -1.2